**Conformers (computed, isolated molecules, atoms numbered as in the SMILES, hydrogens last, from a machine-learned potential, ±0.4 kJ/mol)**

**CC(=O)N[C@H]1C[C@@H](F)C[C@@H](C(C)=O)N1C=O**

conformer	shape	energy above the lowest (kJ/mol)
1	C1-C2-N4-C5 177°; C2-N4-C5-C6 76°; C9-C10-C11-C12 -55°; C10-N14-C15-O16 -4°; hydrogen bond N4-H···O13 1.95 Å	0.00
2	C1-C2-N4-C5 164°; C2-N4-C5-C6 162°; C9-C10-C11-C12 -50°; C10-N14-C15-O16 -5°	0.29
3	C1-C2-N4-C5 175°; C2-N4-C5-C6 139°; C9-C10-C11-C12 -77°; C10-N14-C15-O16 0°; hydrogen bond N4-H···O13 2.15 Å	14.23
4	C1-C2-N4-C5 176°; C2-N4-C5-C6 157°; C9-C10-C11-C12 -159°; C10-N14-C15-O16 2°	16.39
5	C1-C2-N4-C5 -10°; C2-N4-C5-C6 159°; C9-C10-C11-C12 167°; C10-N14-C15-O16 5°	20.66

**CC(=O)N[C@H]1C[C@H](F)SC[C@H]1CS[C@@H]1NCCCS1**

conformer	shape	energy above the lowest (kJ/mol)
1	C1-C2-N4-C5 -179°; C2-N4-C5-C6 176°; C10-C11-C12-S13 -60°; C11-C12-S13-C14 -61°; C12-S13-C14-N15 -44°; N4 on C5 equatorial; F8 on C7 axial; C12 on C11 axial; S13 on C14 axial; hydrogen bond N15-H···O3 2.12 Å	0.00
2	C1-C2-N4-C5 -178°; C2-N4-C5-C6 168°; C10-C11-C12-S13 -74°; C11-C12-S13-C14 -61°; C12-S13-C14-N15 -135°; N4 on C5 equatorial; F8 on C7 axial; C12 on C11 axial; S13 on C14 equatorial	11.36
3	C1-C2-N4-C5 -178°; C2-N4-C5-C6 155°; C10-C11-C12-S13 -56°; C11-C12-S13-C14 -69°; C12-S13-C14-N15 -147°; N4 on C5 equatorial; F8 on C7 axial; C12 on C11 axial; S13 on C14 axial	13.31
4	C1-C2-N4-C5 175°; C2-N4-C5-C6 76°; C10-C11-C12-S13 -163°; C11-C12-S13-C14 -104°; C12-S13-C14-N15 -85°; N4 on C5 equatorial; F8 on C7 axial; C12 on C11 axial; S13 on C14 equatorial	21.00
5	C1-C2-N4-C5 178°; C2-N4-C5-C6 79°; C10-C11-C12-S13 -168°; C11-C12-S13-C14 79°; C12-S13-C14-N15 91°; N4 on C5 equatorial; F8 on C7 axial; C12 on C11 axial; S13 on C14 axial	29.60

**CC(=O)N[C@H]1C[C@H](F)SC[C@@H]1CS[C@@H]1NCCCS1**

conformer	shape	energy above the lowest (kJ/mol)
1	C1-C2-N4-C5 175°; C2-N4-C5-C6 132°; C10-C11-C12-S13 -75°; C11-C12-S13-C14 -106°; C12-S13-C14-N15 -72°	0.00
2	C1-C2-N4-C5 -175°; C2-N4-C5-C6 154°; C10-C11-C12-S13 58°; C11-C12-S13-C14 -96°; C12-S13-C14-N15 -44°; N4 on C5 axial; F8 on C7 equatorial; C12 on C11 axial; S13 on C14 axial	3.68
3	C1-C2-N4-C5 -173°; C2-N4-C5-C6 -68°; C10-C11-C12-S13 -178°; C11-C12-S13-C14 -64°; C12-S13-C14-N15 -72°	6.96
4	C1-C2-N4-C5 170°; C2-N4-C5-C6 76°; C10-C11-C12-S13 171°; C11-C12-S13-C14 -71°; C12-S13-C14-N15 -112°	7.13
5	C1-C2-N4-C5 178°; C2-N4-C5-C6 81°; C10-C11-C12-S13 70°; C11-C12-S13-C14 59°; C12-S13-C14-N15 174°	10.31

**CC(=O)N[C@H]1C[C@H](N)[C@@H](O)CS1**

conformer	shape	energy above the lowest (kJ/mol)
1	C1-C2-N4-C5 -176°; C2-N4-C5-C6 84°; C6-C7-N8-H21 48°; C7-C9-O10-H24 85°; N4 on C5 equatorial; N8 on C7 axial; O10 on C9 axial	0.00
2	C1-C2-N4-C5 -178°; C2-N4-C5-C6 86°; C6-C7-N8-H21 -52°; C7-C9-O10-H24 -48°	12.60
3	C1-C2-N4-C5 -178°; C2-N4-C5-C6 83°; C6-C7-N8-H21 46°; C7-C9-O10-H24 -58°; N4 on C5 equatorial; N8 on C7 axial; O10 on C9 axial	12.99
4	C1-C2-N4-C5 176°; C2-N4-C5-C6 126°; C6-C7-N8-H21 -51°; C7-C9-O10-H24 -70°; N4 on C5 equatorial; N8 on C7 axial; O10 on C9 axial	16.16
5	C1-C2-N4-C5 12°; C2-N4-C5-C6 -62°; C6-C7-N8-H21 60°; C7-C9-O10-H24 87°; N4 on C5 equatorial; N8 on C7 axial; O10 on C9 axial	18.64